# Computed bond dissociation enthalpies of CCC1CC(Cl)CCC1=O (isolated molecules, 298.15 K, ±0.5 kcal/mol)

bond	radicals formed	bond dissociation enthalpy (kcal/mol)
C-C	methyl radical, [CH3] + [CH2]C1CC(Cl)CCC1=O	89.8
C-C	ethyl radical, [CH2]C + O=C1[CH]CC(Cl)CC1	81.2
C-Cl	CCC1C[CH]CCC1=O + chlorine atom, [Cl]	85.7
C-H	[CH2]CC1CC(Cl)CCC1=O + hydrogen atom, [H]	101.6
C-H	C[CH]C1CC(Cl)CCC1=O + hydrogen atom, [H]	99.9
C-H	CC[C]1CC(Cl)CCC1=O + hydrogen atom, [H]	88.8
C-H	CCC1[CH]C(Cl)CCC1=O + hydrogen atom, [H]	98.1
C-H	CCC1C[C](Cl)CCC1=O + hydrogen atom, [H]	97.2
C-H	CCC1CC(Cl)[CH]CC1=O + hydrogen atom, [H]	98.2
C-H	CCC1CC(Cl)C[CH]C1=O + hydrogen atom, [H]	93.2